Conformers (computed, gas phase, atoms numbered as in the SMILES, hydrogens last, ±0.4 kJ/mol)

C[S@](=O)[C@H](O)[C@@H](O)CCCO

conformer: shape | ΔE (kJ/mol)
1: C1-S2-C4-O5 72°; S2-C4-O5-H16 35°; S2-C4-C6-O7 -179°; C4-C6-O7-H18 -51°; C4-C6-C8-C9 178°; hydrogen bond O5-H···O3 1.98 Å | 0.00
2: C1-S2-C4-O5 -162°; S2-C4-O5-H16 -89°; S2-C4-C6-O7 73°; C4-C6-O7-H18 -66°; C4-C6-C8-C9 178°; hydrogen bond O5-H···O7 2.09 Å; hydrogen bond O7-H···O3 1.91 Å | 4.69
3: C1-S2-C4-O5 -163°; S2-C4-O5-H16 -87°; S2-C4-C6-O7 72°; C4-C6-O7-H18 -64°; C4-C6-C8-C9 97°; hydrogen bond O5-H···O7 2.07 Å; hydrogen bond O7-H···O3 1.87 Å | 4.73
4: C1-S2-C4-O5 70°; S2-C4-O5-H16 34°; S2-C4-C6-O7 78°; C4-C6-O7-H18 44°; C4-C6-C8-C9 -176°; hydrogen bond O5-H···O3 2.00 Å; hydrogen bond O7-H···O5 2.18 Å | 6.82
5: C1-S2-C4-O5 -163°; S2-C4-O5-H16 -88°; S2-C4-C6-O7 72°; C4-C6-O7-H18 -66°; C4-C6-C8-C9 58°; hydrogen bond O5-H···O7 2.09 Å; hydrogen bond O7-H···O3 1.90 Å | 7.37

C[S@](=O)[C@@H](O)[C@@H](O)CCCO

1: C1-S2-C4-O5 75°; S2-C4-O5-H16 32°; S2-C4-C6-O7 65°; C4-C6-O7-H18 -71°; C4-C6-C8-C9 -47°; hydrogen bond O5-H···O3 1.96 Å; hydrogen bond O11-H···O7 1.88 Å | 0.00
2: C1-S2-C4-O5 44°; S2-C4-O5-H16 87°; S2-C4-C6-O7 -75°; C4-C6-O7-H18 60°; C4-C6-C8-C9 172°; hydrogen bond O5-H···O7 2.08 Å; hydrogen bond O7-H···O3 1.93 Å | 2.71
3: C1-S2-C4-O5 142°; S2-C4-O5-H16 -31°; S2-C4-C6-O7 58°; C4-C6-O7-H18 148°; C4-C6-C8-C9 158°; hydrogen bond O5-H···O3 1.93 Å; hydrogen bond O7-H···O11 1.88 Å | 3.09
4: C1-S2-C4-O5 43°; S2-C4-O5-H16 89°; S2-C4-C6-O7 -75°; C4-C6-O7-H18 60°; C4-C6-C8-C9 167°; hydrogen bond O5-H···O7 2.07 Å; hydrogen bond O7-H···O3 1.94 Å | 3.54
5: C1-S2-C4-O5 44°; S2-C4-O5-H16 88°; S2-C4-C6-O7 -76°; C4-C6-O7-H18 61°; C4-C6-C8-C9 57°; hydrogen bond O5-H···O7 2.06 Å; hydrogen bond O7-H···O3 1.95 Å | 4.21

C[S@](=O)[C@H](O)[C@@H](O)COc1ccccc1

1: C1-S2-C4-O5 -160°; S2-C4-O5-H20 -87°; S2-C4-C6-O7 76°; C4-C6-O7-H22 -69°; C4-C6-C8-O9 62°; hydrogen bond O5-H···O7 2.09 Å; hydrogen bond O7-H···O3 1.94 Å | 0.00
2: C1-S2-C4-O5 72°; S2-C4-O5-H20 33°; S2-C4-C6-O7 178°; C4-C6-O7-H22 -48°; C4-C6-C8-O9 68°; hydrogen bond O5-H···O3 1.92 Å; hydrogen bond O7-H···O5 2.24 Å | 1.96
3: C1-S2-C4-O5 -72°; S2-C4-O5-H20 -81°; S2-C4-C6-O7 -71°; C4-C6-O7-H22 50°; C4-C6-C8-O9 55°; hydrogen bond O7-H···O3 1.92 Å | 4.74
4: C1-S2-C4-O5 -66°; S2-C4-O5-H20 -85°; S2-C4-C6-O7 76°; C4-C6-O7-H22 168°; C4-C6-C8-O9 -174°; hydrogen bond O5-H···O7 2.08 Å | 6.08
5: C1-S2-C4-O5 -59°; S2-C4-O5-H20 -151°; S2-C4-C6-O7 166°; C4-C6-O7-H22 169°; C4-C6-C8-O9 -172°; hydrogen bond O5-H···O7 2.04 Å | 10.95

C[S@](=O)[C@@H](O)[C@@H](O)COc1ccccc1

1: C1-S2-C4-O5 44°; S2-C4-O5-H20 85°; S2-C4-C6-O7 -73°; C4-C6-O7-H22 56°; C4-C6-C8-O9 53°; hydrogen bond O5-H···O7 2.13 Å; hydrogen bond O7-H···O3 1.89 Å | 0.00
2: C1-S2-C4-O5 77°; S2-C4-O5-H20 28°; S2-C4-C6-O7 63°; C4-C6-O7-H22 83°; C4-C6-C8-O9 -67°; hydrogen bond O5-H···O3 1.88 Å | 3.93
3: C1-S2-C4-O5 142°; S2-C4-O5-H20 -32°; S2-C4-C6-O7 63°; C4-C6-O7-H22 171°; C4-C6-C8-O9 -176°; hydrogen bond O5-H···O3 1.94 Å | 4.82
4: C1-S2-C4-O5 43°; S2-C4-O5-H20 86°; S2-C4-C6-O7 -73°; C4-C6-O7-H22 56°; C4-C6-C8-O9 51°; hydrogen bond O5-H···O7 2.13 Å; hydrogen bond O7-H···O3 1.89 Å | 5.31
5: C1-S2-C4-O5 43°; S2-C4-O5-H20 88°; S2-C4-C6-O7 -76°; C4-C6-O7-H22 61°; C4-C6-C8-O9 162°; hydrogen bond O5-H···O7 2.07 Å; hydrogen bond O7-H···O3 1.95 Å | 9.68

C[S@](=O)[C@H](O)[C@H](O)C[Si](C)(C)C

1: C1-S2-C4-O5 75°; S2-C4-O5-H17 31°; S2-C4-C6-O7 -45°; C4-C6-O7-H19 -78°; C4-C6-C8-Si9 -179°; hydrogen bond O5-H···O3 1.92 Å | 0.00
2: C1-S2-C4-O5 67°; S2-C4-O5-H17 37°; S2-C4-C6-O7 73°; C4-C6-O7-H19 49°; C4-C6-C8-Si9 -66°; hydrogen bond O5-H···O3 2.02 Å | 1.15
3: C1-S2-C4-O5 -145°; S2-C4-O5-H17 -87°; S2-C4-C6-O7 66°; C4-C6-O7-H19 -68°; C4-C6-C8-Si9 180°; hydrogen bond O5-H···O7 2.15 Å; hydrogen bond O7-H···O3 1.93 Å | 4.40
4: C1-S2-C4-O5 -65°; S2-C4-O5-H17 -85°; S2-C4-C6-O7 67°; C4-C6-O7-H19 -88°; C4-C6-C8-Si9 -66°; hydrogen bond O5-H···O7 2.12 Å | 5.74

C[S@](=O)[C@H](O)[C@@H](O)C[Si](C)(C)C

1: C1-S2-C4-O5 -161°; S2-C4-O5-H17 -89°; S2-C4-C6-O7 73°; C4-C6-O7-H19 -65°; C4-C6-C8-Si9 -171°; hydrogen bond O5-H···O7 2.08 Å; hydrogen bond O7-H···O3 1.89 Å | 0.00
2: C1-S2-C4-O5 69°; S2-C4-O5-H17 39°; S2-C4-C6-O7 -178°; C4-C6-O7-H19 -53°; C4-C6-C8-Si9 -58°; hydrogen bond O5-H···O3 2.04 Å | 11.38
3: C1-S2-C4-O5 70°; S2-C4-O5-H17 34°; S2-C4-C6-O7 78°; C4-C6-O7-H19 47°; C4-C6-C8-Si9 81°; hydrogen bond O5-H···O3 2.01 Å; hydrogen bond O7-H···O5 2.18 Å | 12.50
4: C1-S2-C4-O5 -64°; S2-C4-O5-H17 -88°; S2-C4-C6-O7 78°; C4-C6-O7-H19 169°; C4-C6-C8-Si9 75°; hydrogen bond O5-H···O7 2.02 Å | 13.10